**Bond dissociation enthalpies (calculated, isolated molecules, 298.15 K, ±0.02 eV)**

**c1ccc(-c2cncs2)cc1**

bond	radicals formed	bond dissociation enthalpy (eV)
C-C	[c]1ccccc1 + [c]1cncs1	5.373
C-H	[c]1ncsc1-c1ccccc1 + [H]	4.938
C-H	[c]1ccc(-c2cncs2)cc1 + [H]	4.907
C-H	[c]1cccc(-c2cncs2)c1 + [H]	4.892
C-H	[c]1ccccc1-c1cncs1 + [H]	4.886
C-H	[c]1ncc(-c2ccccc2)s1 + [H]	4.822

**c1csc(-c2cncs2)c1**

bond	radicals formed	bond dissociation enthalpy (eV)
C-C	[c]1cccs1 + [c]1cncs1	5.582
C-H	[c]1ccc(-c2cncs2)s1 + [H]	5.113
C-H	[c]1csc(-c2cncs2)c1 + [H]	5.022
C-H	[c]1ccsc1-c1cncs1 + [H]	5.014
C-H	[c]1ncsc1-c1cccs1 + [H]	4.961
C-H	[c]1ncc(-c2cccs2)s1 + [H]	4.828